# Calculated reaction thermochemistry (gas phase, 298.15 K, machine-learned potential, ±0.6 kcal/mol)

{"reaction": "C1CSC2NCNC2C1 + ClCl → ClC1CCSC2NCNC12 + Cl", "delta_h_kcal_per_mol": -29.4, "delta_g_kcal_per_mol": -29.1}
{"reaction": "C1CSC2NCNC2C1 + ClCl → ClC12CCCSC1NCN2 + Cl", "delta_h_kcal_per_mol": -36.2, "delta_g_kcal_per_mol": -35.5}
{"reaction": "C1CSC2NCNC2C1 + OO → O=S1CCCC2NCNC21 + O", "delta_h_kcal_per_mol": -50.7, "delta_g_kcal_per_mol": -49.1}
{"reaction": "C1CSC2NCOC2C1 + OO → O=S1CCCC2OCNC21 + O", "delta_h_kcal_per_mol": -50.8, "delta_g_kcal_per_mol": -49.5}
{"reaction": "C1CSC2NCOC2C1 + ClCl → ClC1CCSC2NCOC12 + Cl", "delta_h_kcal_per_mol": -30.9, "delta_g_kcal_per_mol": -30.3}
{"reaction": "C1CSC2NCOC2C1 + ClCl → ClC1CSC2NCOC2C1 + Cl", "delta_h_kcal_per_mol": -30.1, "delta_g_kcal_per_mol": -29.7}
{"reaction": "C1CSC2OCCC2C1 + ClCl → ClC1CCSC2OCCC12 + Cl", "delta_h_kcal_per_mol": -30.5, "delta_g_kcal_per_mol": -29.8}
{"reaction": "C1CSC2OCCC2C1 + OO → O=S1CCCC2CCOC21 + O", "delta_h_kcal_per_mol": -50.7, "delta_g_kcal_per_mol": -49.1}
{"reaction": "C1CSC2OCCC2C1 + ClCl → ClC12OCCC1CCCS2 + Cl", "delta_h_kcal_per_mol": -33.5, "delta_g_kcal_per_mol": -32.6}
{"reaction": "C1CSC2OCNC2C1 + ClCl → ClC1CCC2NCOC2S1 + Cl", "delta_h_kcal_per_mol": -29.8, "delta_g_kcal_per_mol": -29.0}
{"reaction": "C1CSC2OCNC2C1 + OO → O=S1CCCC2NCOC21 + O", "delta_h_kcal_per_mol": -52.0, "delta_g_kcal_per_mol": -50.2}
{"reaction": "C1CSC2OCNC2C1 + ClCl → ClC12OCNC1CCCS2 + Cl", "delta_h_kcal_per_mol": -34.8, "delta_g_kcal_per_mol": -33.3}
{"reaction": "C1CSC2SCCC2C1 + OO → O=S1CCC2CCCSC21 + O", "delta_h_kcal_per_mol": -51.0, "delta_g_kcal_per_mol": -49.9}
{"reaction": "C1CSC2SCCC2C1 + ClCl → ClC1CSC2SCCC2C1 + Cl", "delta_h_kcal_per_mol": -32.6, "delta_g_kcal_per_mol": -31.8}
{"reaction": "C1CSC2SCCC2C1 + OO → O=S1CCCC2CCSC21 + O", "delta_h_kcal_per_mol": -52.4, "delta_g_kcal_per_mol": -50.9}
{"reaction": "C1CSC2SCCC2C1 + ClCl → ClC1CC2CCCSC2S1 + Cl", "delta_h_kcal_per_mol": -29.9, "delta_g_kcal_per_mol": -29.2}
{"reaction": "C1CSC2SCSC2C1 + OO → O=S1CCCC2SCSC21 + O", "delta_h_kcal_per_mol": -51.6, "delta_g_kcal_per_mol": -50.0}
{"reaction": "C1CSC2SCSC2C1 + ClCl → ClC1CCSC2SCSC12 + Cl", "delta_h_kcal_per_mol": -30.7, "delta_g_kcal_per_mol": -29.9}
{"reaction": "C1CSC2SCSC2C1 + OO → O=S1CSC2SCCCC21 + O", "delta_h_kcal_per_mol": -53.0, "delta_g_kcal_per_mol": -51.3}
{"reaction": "C1CSC2SCSC2C1 + ClCl → ClC1CSC2SCSC2C1 + Cl", "delta_h_kcal_per_mol": -31.2, "delta_g_kcal_per_mol": -30.4}
{"reaction": "C1CSCC2CCC2C1 + OO → O=S1CCCC2CCC2C1 + O", "delta_h_kcal_per_mol": -51.4, "delta_g_kcal_per_mol": -50.1}
{"reaction": "C1CSCC2CCC2C1 + [H][H] → CCC1CCCCSC1", "delta_h_kcal_per_mol": -30.8, "delta_g_kcal_per_mol": -23.5}
{"reaction": "C1CSCC2CCC2C1 + [H][H] → CCC1CCCSCC1", "delta_h_kcal_per_mol": -28.8, "delta_g_kcal_per_mol": -21.8}
{"reaction": "C1CSCC2CCC2C1 + ClCl → ClC1CC2CCCSCC12 + Cl", "delta_h_kcal_per_mol": -32.3, "delta_g_kcal_per_mol": -31.9}
{"reaction": "C1CSCCC2NC2C1 + OO → O=S1CCCC2NC2CC1 + O", "delta_h_kcal_per_mol": -51.2, "delta_g_kcal_per_mol": -49.9}
{"reaction": "C1CSCCC2NC2C1 + ClCl → ClC1CCSCCC2NC12 + Cl", "delta_h_kcal_per_mol": -30.8, "delta_g_kcal_per_mol": -30.4}
{"reaction": "C1CSCCC2NC2C1 + ClCl → ClC1CSCCC2NC2C1 + Cl", "delta_h_kcal_per_mol": -33.0, "delta_g_kcal_per_mol": -32.4}